**Reaction energies (calculated, gas phase, 298.15 K, machine-learned potential, ±0.7 kcal/mol)**

reaction: ΔH (kcal/mol)
Cc1ccc(C2=CC2CCO)cc1 ⇌ C=CC1C=C1c1ccc(C)cc1 + O: 6.9
Cc1ccc(C2=CC2CCO)cc1 + Br ⇌ Cc1ccc(C2C(Br)C2CCO)cc1: -34.2